Effects of one substituent (computed, isolated molecules, 298.15 K, from a machine-learned potential, ±0.5 kcal/mol)

**Bond dissociation enthalpy**

substituent	molecule	product	bond dissociation enthalpy (kcal/mol)
methoxy	COc1csc(-c2ccccc2)n1	COc1[c]sc(-c2ccccc2)n1 + [H]	119.5
bromo	Brc1csc(-c2ccccc2)n1	Brc1[c]sc(-c2ccccc2)n1 + [H]	119.9
nitro	O=[N+]([O-])c1csc(-c2ccccc2)n1	O=[N+]([O-])c1[c]sc(-c2ccccc2)n1 + [H]	120.8
cyano	N#Cc1csc(-c2ccccc2)n1	N#Cc1[c]sc(-c2ccccc2)n1 + [H]	119.9
hydroxy	Oc1csc(-c2ccccc2)n1	Oc1[c]sc(-c2ccccc2)n1 + [H]	120.5
acetamido	CC(=O)Nc1csc(-c2ccccc2)n1	CC(=O)Nc1[c]sc(-c2ccccc2)n1 + [H]	119.7
methylthio	CSc1csc(-c2ccccc2)n1	CSc1[c]sc(-c2ccccc2)n1 + [H]	119.2
dimethylamino	CN(C)c1csc(-c2ccccc2)n1	CN(C)c1[c]sc(-c2ccccc2)n1 + [H]	110.3
mercapto	Sc1csc(-c2ccccc2)n1	Sc1[c]sc(-c2ccccc2)n1 + [H]	119.3
methyl	Cc1csc(-c2ccccc2)n1	Cc1[c]sc(-c2ccccc2)n1 + [H]	118.3
carboxy	O=C(O)c1csc(-c2ccccc2)n1	O=C(O)c1[c]sc(-c2ccccc2)n1 + [H]	120.7
formyl	O=Cc1csc(-c2ccccc2)n1	O=Cc1[c]sc(-c2ccccc2)n1 + [H]	120.0
benzyl	c1ccc(Cc2csc(-c3ccccc3)n2)cc1	[c]1sc(-c2ccccc2)nc1Cc1ccccc1 + [H]	119.0
isopropyl	CC(C)c1csc(-c2ccccc2)n1	CC(C)c1[c]sc(-c2ccccc2)n1 + [H]	118.1
methylsulfonyl	CS(=O)(=O)c1csc(-c2ccccc2)n1	CS(=O)(=O)c1[c]sc(-c2ccccc2)n1 + [H]	120.9
vinyl	C=Cc1csc(-c2ccccc2)n1	C=Cc1[c]sc(-c2ccccc2)n1 + [H]	118.5
amino	Nc1csc(-c2ccccc2)n1	Nc1[c]sc(-c2ccccc2)n1 + [H]	113.7
chloro	Clc1csc(-c2ccccc2)n1	Clc1[c]sc(-c2ccccc2)n1 + [H]	120.1
acetyl	CC(=O)c1csc(-c2ccccc2)n1	CC(=O)c1[c]sc(-c2ccccc2)n1 + [H]	120.0
ethyl	CCc1csc(-c2ccccc2)n1	CCc1[c]sc(-c2ccccc2)n1 + [H]	118.3

substituent	molecule	product	bond dissociation enthalpy (kcal/mol)
methoxy	COC(=N)CCN	COC(=[N])CCN + [H]	98.2
H	N=CCCN	[N]=CCCN + [H]	89.6
chloromethyl	N=C(CCl)CCN	[N]=C(CCl)CCN + [H]	91.4
propynyl	CC#CC(=N)CCN	CC#CC(=[N])CCN + [H]	93.5
isopropenyl	C=C(C)C(=N)CCN	C=C(C)C(=[N])CCN + [H]	91.4
oxiranyl	N=C(CCN)C1CO1	[N]=C(CCN)C1CO1 + [H]	94.6
4-aminophenyl	N=C(CCN)c1ccc(N)cc1	[N]=C(CCN)c1ccc(N)cc1 + [H]	91.7
mercapto	N=C(S)CCN	[N]=C(S)CCN + [H]	92.0

**Proton affinity**

substituent	molecule	product	proton affinity (kcal/mol)
tert-butyl	C=CCN(C=O)CC(C)(C)C	C=CCN(C=[OH+])CC(C)(C)C	216.2
2-furyl	C=CCN(C=O)Cc1ccco1	C=CCN(C=[OH+])Cc1ccco1	216.7
propargyl	C#CCCN(C=O)CC=C	C#CCCN(C=[OH+])CC=C	214.8
difluoromethyl	C=CCN(C=O)CC(F)F	C=CCN(C=[OH+])CC(F)F	207.2
H	C=CCN(C)C=O	C=CCN(C)C=[OH+]	213.3
fluoro	C=CCN(C=O)CF	C=CCN(C=[OH+])CF	203.6
hydroxymethyl	C=CCN(C=O)CCO	C=CCN(C=[OH+])CCO	220.5